Enthalpies of homolysis, calculated (gas phase, 298.15 K, some bonds left out, from a machine-learned potential, ±2 kJ/mol)

CN(C)c1ccc([N+](=O)[O-])s1:

bond,radicals formed,enthalpy of homolysis (kJ/mol)
C-N,methyl radical ([CH3]) + C[N]c1ccc([N+](=O)[O-])s1,268.4
C-N,CN(C)c1cc[c]s1 + O=[N+][O-],324.6
C-H,[CH2]N(C)c1ccc([N+](=O)[O-])s1 + hydrogen atom ([H]),377.9
C-N,C[N]C + O=[N+]([O-])c1cc[c]s1,424.5
C-H,CN(C)c1[c]cc([N+](=O)[O-])s1 + hydrogen atom ([H]),485.7
C-H,CN(C)c1c[c]c([N+](=O)[O-])s1 + hydrogen atom ([H]),492.8

COC(=O)c1ccc(-c2ccccc2)s1:

bond,radicals formed,enthalpy of homolysis (kJ/mol)
C-O,methyl radical ([CH3]) + [O]C(=O)c1ccc(-c2ccccc2)s1,369.9
C-O,methoxy radical (C[O]) + O=[C]c1ccc(-c2ccccc2)s1,414.6
C-H,[CH2]OC(=O)c1ccc(-c2ccccc2)s1 + hydrogen atom ([H]),414.8
C-H,COC(=O)c1ccc(-c2[c]cccc2)s1 + hydrogen atom ([H]),471.3
C-H,COC(=O)c1ccc(-c2c[c]ccc2)s1 + hydrogen atom ([H]),471.7
C-C,CO[C]=O + [c]1ccc(-c2ccccc2)s1,471.9
C-H,COC(=O)c1ccc(-c2cc[c]cc2)s1 + hydrogen atom ([H]),473.2
C-H,COC(=O)c1c[c]c(-c2ccccc2)s1 + hydrogen atom ([H]),483.0
C-H,COC(=O)c1[c]cc(-c2ccccc2)s1 + hydrogen atom ([H]),488.2
C-C,COC(=O)c1cc[c]s1 + phenyl radical ([c]1ccccc1),515.5

COC(=O)c1ccc(C(=O)OC)s1:

bond,radicals formed,enthalpy of homolysis (kJ/mol)
C-O,methyl radical ([CH3]) + COC(=O)c1ccc(C([O])=O)s1,373.3
C-H,[CH2]OC(=O)c1ccc(C(=O)OC)s1 + hydrogen atom ([H]),415.9
C-O,methoxy radical (C[O]) + COC(=O)c1ccc([C]=O)s1,417.9
C-C,CO[C]=O + COC(=O)c1cc[c]s1,466.7
C-H,COC(=O)c1[c]cc(C(=O)OC)s1 + hydrogen atom ([H]),490.3

COC(=O)c1ccc(C(C)C)s1:

bond,radicals formed,enthalpy of homolysis (kJ/mol)
C-H,COC(=O)c1ccc([C](C)C)s1 + hydrogen atom ([H]),341.5
C-O,methyl radical ([CH3]) + CC(C)c1ccc(C([O])=O)s1,368.7
C-O,methoxy radical (C[O]) + CC(C)c1ccc([C]=O)s1,413.3
C-H,[CH2]OC(=O)c1ccc(C(C)C)s1 + hydrogen atom ([H]),415.3
C-H,[CH2]C(C)c1ccc(C(=O)OC)s1 + hydrogen atom ([H]),426.6
C-C,COC(=O)c1cc[c]s1 + isopropyl radical (C[CH]C),444.9
C-C,CO[C]=O + CC(C)c1cc[c]s1,471.9
C-H,COC(=O)c1c[c]c(C(C)C)s1 + hydrogen atom ([H]),483.8
C-H,COC(=O)c1[c]cc(C(C)C)s1 + hydrogen atom ([H]),487.5

COC(=O)c1ccc(C(F)(F)F)s1:

bond,radicals formed,enthalpy of homolysis (kJ/mol)
C-O,methyl radical ([CH3]) + [O]C(=O)c1ccc(C(F)(F)F)s1,376.3
C-H,[CH2]OC(=O)c1ccc(C(F)(F)F)s1 + hydrogen atom ([H]),416.9
C-O,methoxy radical (C[O]) + O=[C]c1ccc(C(F)(F)F)s1,419.4
C-C,CO[C]=O + FC(F)(F)c1cc[c]s1,468.7
C-C,COC(=O)c1cc[c]s1 + F[C](F)F,469.0
C-F,COC(=O)c1ccc([C](F)F)s1 + fluorine atom ([F]),481.8
C-H,COC(=O)c1c[c]c(C(F)(F)F)s1 + hydrogen atom ([H]),491.0
C-H,COC(=O)c1[c]cc(C(F)(F)F)s1 + hydrogen atom ([H]),491.9

COC(=O)c1ccc(C2CC2)s1:

bond,radicals formed,enthalpy of homolysis (kJ/mol)
C-O,methyl radical ([CH3]) + [O]C(=O)c1ccc(C2CC2)s1,368.2
C-H,COC(=O)c1ccc([C]2CC2)s1 + hydrogen atom ([H]),392.9
C-O,methoxy radical (C[O]) + O=[C]c1ccc(C2CC2)s1,414.1
C-H,[CH2]OC(=O)c1ccc(C2CC2)s1 + hydrogen atom ([H]),414.6
C-H,COC(=O)c1ccc(C2[CH]C2)s1 + hydrogen atom ([H]),453.2
C-C,CO[C]=O + [c]1ccc(C2CC2)s1,472.1
C-H,COC(=O)c1c[c]c(C2CC2)s1 + hydrogen atom ([H]),484.3
C-H,COC(=O)c1[c]cc(C2CC2)s1 + hydrogen atom ([H]),486.8
C-C,COC(=O)c1cc[c]s1 + [CH]1CC1,491.1